Calculated tautomeric equilibria (gas phase, 298.15 K, from a machine-learned potential, ±3 kJ/mol):

| tautomer A | tautomer B | ΔH (A to B) (kJ/mol) | ΔG (A to B) (kJ/mol) | B at equilibrium (%) |
| --- | --- | --- | --- | --- |
| CS(=O)(=O)C1=C(F)NC(=C(CN)CO)C=C1 | CS(=O)(=O)c1ccc(C(CN)CO)nc1F | -95.0 | -89.7 | >99 |